**Reaction energies, computed (gas phase, 298.15 K, ±0.6 kcal/mol)**

reaction: ΔH (kcal/mol)
CS(=O)C[N+](=O)[O-] + chlorine, ClCl = CS(=O)C(Cl)[N+](=O)[O-] + hydrogen chloride, Cl: -23.4
CS(=O)C[N+](=O)[O-] + chlorine, ClCl = O=[N+]([O-])CS(=O)CCl + hydrogen chloride, Cl: -24.5
CS(=O)C[N+](=O)[O-] + 3 hydrogen, [H][H] = CS(=O)CN + 2 water, O: -111.7